A molecule relaxed and distorted, computed positions (Å). Atoms in the order of the SMILES, hydrogens last

## BrCc1ccncc1

Relaxed:
14
positions
Br -2.30 -2.06 -0.79
C -1.87 -0.16 -0.61
C -0.47 0.02 -0.15
C 0.58 0.13 -1.06
C 1.88 0.28 -0.58
N 2.18 0.32 0.72
C 1.17 0.21 1.58
C -0.15 0.06 1.20
H -2.59 0.24 0.10
H -2.04 0.27 -1.60
H 0.40 0.10 -2.12
H 2.71 0.37 -1.27
H 1.44 0.25 2.63
H -0.93 -0.03 1.95

8.04 eV higher:
14
positions
Br -2.45 -2.10 -0.76
C -1.82 -0.11 -0.75
C -0.51 -0.06 -0.24
C 0.75 -0.06 -0.91
C 2.04 0.01 -0.67
N 2.01 0.47 0.82
C 1.02 0.19 1.62
C -0.30 -0.02 1.30
H -2.63 0.32 0.04
H -2.09 0.33 -1.58
H 0.46 0.09 -2.03
H 2.62 0.15 -1.19
H 1.52 0.32 2.47
H -0.87 -0.14 2.00